Bond lengths and angles of C#C[C@@H]1C(=O)NC(=O)[C@H]1c1ccc([N+](=O)[O-])cc1 (calculated, isolated molecules, atoms numbered as in the SMILES, hydrogens last):

bond,length (Å)
C1#C2,1.204
C2-C3,1.453
C3-C4,1.533
C4=O5,1.198
C4-N6,1.385
N6-C7,1.384
C7=O8,1.202
C7-C9,1.525
C9-C10,1.501
C10:C11,1.394
C11:C12,1.388
C12:C13,1.385
C13-N14,1.469
N14=O15,1.222
N14-O16,1.222
C13:C17,1.386
C17:C18,1.387
C9-C3,1.546
C18:C10,1.395

angle,value (degrees)
C1-C2-C3,178.1
C2-C3-C4,113.5
C2-C3-C9,114.5
C4-C3-C9,104.4
C3-C4-O5,127.8
C3-C4-N6,106.4
O5-C4-N6,125.8
C4-N6-C7,115.1
N6-C7-O8,125.3
N6-C7-C9,107.1
O8-C7-C9,127.6
C7-C9-C10,115.1
C7-C9-C3,103.9
C10-C9-C3,114.3